# Geometry (calculated, gas phase, Å, at the energy minimum)

## CN(CC(=O)O)[C@H]1C[C@@H]2CCC[C@H]2CS1, C11H19NO2S

34
C11H19NO2S
C -2.1668 1.2028 0.2376
N -0.7737 1.3429 0.6459
C -0.5663 2.6497 1.2243
C -0.5686 3.7515 0.1953
O -0.6133 3.6314 -0.9981
O -0.4990 4.9541 0.8073
C -0.3372 0.2817 1.5554
C -0.7044 -1.1111 1.0353
C -0.0515 -1.3986 -0.3036
C -0.3590 -2.7526 -0.9360
C 0.7846 -2.9691 -1.9577
C 1.8553 -1.9021 -1.6262
C 1.4734 -1.4106 -0.2315
C 2.0416 -0.0736 0.1931
S 1.4579 0.3780 1.8511
H -2.3037 0.3164 -0.3747
H -2.4365 2.0623 -0.3702
H -2.8496 1.1478 1.0992
H 0.4098 2.6812 1.7093
H -1.3140 2.9046 1.9916
H -0.4850 5.6146 0.1037
H -0.7728 0.4120 2.5593
H -1.7894 -1.2120 0.9738
H -0.3603 -1.8383 1.7732
H -0.3295 -0.6079 -1.0100
H -0.3314 -3.5256 -0.1645
H -1.3459 -2.7876 -1.3963
H 1.1951 -3.9738 -1.8711
H 0.4282 -2.8592 -2.9802
H 1.7912 -1.0671 -2.3274
H 2.8703 -2.2944 -1.6748
H 1.7684 -2.1644 0.5084
H 1.7530 0.7101 -0.5090
H 3.1290 -0.0930 0.2678

Rotational constants (GHz): 0.940, 0.313, 0.299

## N#Cc1cccnc1C#N, C7H3N3

13
C7H3N3
N 2.1247 -2.5983 0.5162
C 1.4124 -1.6977 0.3689
C 0.5437 -0.5701 0.2173
C 0.5477 0.4579 1.1592
C -0.3082 1.5286 0.9727
C -1.1388 1.5349 -0.1447
N -1.1597 0.5629 -1.0551
C -0.3313 -0.4663 -0.8723
C -0.3666 -1.5059 -1.8701
N -0.3767 -2.3510 -2.6599
H 1.2100 0.4032 2.0102
H -0.3370 2.3460 1.6767
H -1.8203 2.3558 -0.3192

Rotational constants (GHz): 2.041, 1.385, 0.825

## CC(=O)CC(=O)/N=C\C(C)C, C8H13NO2

24
C8H13NO2
C -3.2979 -0.2646 1.7099
C -1.8710 -0.3361 1.2397
O -1.1756 0.6489 1.1276
C -1.3420 -1.7224 0.9268
C -0.0162 -1.6973 0.2018
O 0.9901 -2.1850 0.6622
N -0.1033 -1.1924 -1.1005
C 0.5771 -0.1809 -1.4639
C 1.4972 0.6727 -0.6450
C 2.9346 0.3887 -1.0837
C 1.1366 2.1418 -0.8432
H -3.9587 -0.5006 0.8748
H -3.5181 0.7322 2.0777
H -3.4821 -1.0054 2.4873
H -1.2163 -2.2626 1.8659
H -2.0776 -2.2596 0.3261
H 0.4919 0.1001 -2.5151
H 1.3842 0.4102 0.4050
H 3.0645 0.5926 -2.1482
H 3.6220 1.0310 -0.5342
H 3.2001 -0.6494 -0.8937
H 1.2054 2.4176 -1.8973
H 1.8280 2.7741 -0.2876
H 0.1271 2.3465 -0.4922

Rotational constants (GHz): 1.724, 0.739, 0.592

## COc1ccc(COC(=O)OCC2CCC2)cc1, C14H18O4

36
C14H18O4
C 2.8684 3.8440 3.5597
O 3.2654 3.4878 2.2497
C 2.9513 2.2342 1.8309
C 3.3383 1.9181 0.5259
C 3.0615 0.6662 0.0103
C 2.3950 -0.2961 0.7754
C 2.0824 -1.6394 0.1942
O 0.9295 -1.5884 -0.6781
C -0.2439 -1.6385 -0.0485
O -0.4108 -1.8044 1.1330
O -1.2039 -1.4825 -0.9556
C -2.5387 -1.5244 -0.4211
C -3.4973 -1.2797 -1.5533
C -3.3190 -0.0343 -2.4508
C -3.7741 -0.8972 -3.6489
C -3.4157 -2.1539 -2.8247
C 2.0155 0.0312 2.0702
C 2.2901 1.2882 2.6078
H 3.3514 3.2098 4.3048
H 3.1859 4.8718 3.6984
H 1.7855 3.7782 3.6748
H 3.8536 2.6674 -0.0572
H 3.3624 0.4284 -1.0019
H 2.8817 -1.9817 -0.4572
H 1.9002 -2.3744 0.9738
H -2.7010 -2.5001 0.0374
H -2.6283 -0.7638 0.3544
H -4.5095 -1.3056 -1.1447
H -3.8992 0.8527 -2.2065
H -2.2662 0.2297 -2.5332
H -4.8490 -0.8205 -3.8054
H -3.2646 -0.7536 -4.5982
H -2.3889 -2.4645 -3.0089
H -4.0749 -3.0167 -2.8894
H 1.4835 -0.6978 2.6655
H 1.9835 1.5100 3.6177

Rotational constants (GHz): 0.810, 0.160, 0.151

## CC(=O)c1cc(C/C(O)=C\NO)c(OC(F)(F)F)nc1F, C11H10F4N2O4

31
C11H10F4N2O4
C -2.3314 0.6435 4.3470
C -2.2807 -0.1578 3.0775
O -3.1858 -0.9048 2.7678
C -1.1008 -0.0420 2.1586
C -1.1309 -0.7500 0.9524
C -0.0825 -0.6987 0.0530
C -0.1127 -1.4159 -1.2710
C -0.7145 -0.5707 -2.3504
O -2.0634 -0.4417 -2.1503
C -0.0743 0.0236 -3.3644
N 1.3237 0.0688 -3.5301
O 1.6809 -0.7648 -4.6586
C 0.9920 0.1064 0.4382
O 2.0363 0.1653 -0.4525
C 3.1303 0.9424 -0.1866
F 3.7743 0.5484 0.8979
F 3.9342 0.7987 -1.2270
F 2.8226 2.2203 -0.0648
N 1.0732 0.7848 1.5597
C 0.0492 0.7042 2.3798
F 0.1889 1.4125 3.4970
H -3.2763 0.4399 4.8396
H -2.2366 1.7068 4.1328
H -1.5018 0.3761 4.9994
H -2.0099 -1.3424 0.7380
H 0.8850 -1.7414 -1.5550
H -0.7357 -2.3051 -1.1711
H -2.4270 0.1505 -2.8136
H -0.6344 0.5693 -4.1146
H 1.7908 -0.3543 -2.7385
H 2.2173 -0.1718 -5.1902

Rotational constants (GHz): 0.406, 0.218, 0.151